Enthalpies of isomers, computed (gas phase, 298.15 K)

C10H21N (±0.2 kcal/mol):

isomer	enthalpy above the lowest of these (kcal/mol)
CC(C)C[C@H]1CCC[C@@H](N)C1	0.0
CC(C)C[C@H]1CCC[C@H](N)C1	0.9

C13H10F3NO (±0.8 kcal/mol):

isomer	enthalpy above the lowest of these (kcal/mol)
N#CCCC(=O)/C=C/c1ccc(C(F)(F)F)cc1	0.0
N=C(Cc1ccc(C(F)(F)F)cc1)c1ccco1	3.7
N=C(Cc1ccco1)c1ccc(C(F)(F)F)cc1	5.2
C=C(CO/C=C/C#N)c1ccc(C(F)(F)F)cc1	24.0
CC#CC[C@](O)(C#N)c1ccc(C(F)(F)F)cc1	29.9

C12H21N5 (±0.7 kcal/mol):

isomer	enthalpy above the lowest of these (kcal/mol)
CN(C)[C@H]1CCN[C@@H](N(C)c2ccncn2)C1	0.0
CN[C@H]1CCCC[C@]1(N)/C=C/c1cnn(C)n1	13.3
C[C@H]1CNC[C@H](N)C[C@@H]1[C@@H](C)c1nccnn1	16.4
C1CN[C@H]2CC[C@H]2[C@@H](CCCc2nnn[nH]2)C1	29.4
CN(C)CN(Cc1ccnnc1)[C@H]1CCCN1	34.7
CN(Cc1cccnn1)[C@H]1CCC[C@H](NN)C1	38.3

C17H20N2O2 (±0.9 kcal/mol):

isomer	enthalpy above the lowest of these (kcal/mol)
Cc1ccc(C(C)(C)C)cc1Oc1ccc(C=O)nc1N	0.0
c1cc2c([nH]1)[C@H](CNc1ccc3c(c1)OCCC3)OCC2	19.1
CCC(=O)c1ccc(C(C)(C)C)c2c(/C=N/O)nccc12	48.0

C10H9N (±0.5 kcal/mol):

isomer	enthalpy above the lowest of these (kcal/mol)
Cc1nccc2ccccc12	0.0
C=C(C)c1ccc(C#N)cc1	20.4
C=C[C@H](C#N)c1ccccc1	27.6
N#Cc1ccccc1C1CC1	29.9
CC#C/C=C/c1ccncc1	55.8
C#C[C@H]1CN1c1ccccc1	77.6

C8H12N2O3 (±0.6 kcal/mol):

isomer	enthalpy above the lowest of these (kcal/mol)
CC(=O)[C@H]1CCN(C(N)=O)C(=O)C1	0.0
CC(=O)C[C@H]1C(=O)NC(=O)[C@@H]1CN	5.4
CC(=O)O[C@H](CCC#N)CC(N)=O	11.1
COC(=O)CC[C@H](C#N)CC(N)=O	16.1
CC(=O)NN1C[C@H](C(C)=O)CC1=O	31.9
N[C@H](C(=O)NCCO)c1ccco1	41.2
CN(C)c1cc(N)oc1CC(=O)O	41.4
Cc1ncoc1C(=O)OCN(C)C	42.7
C#CCCNC(=O)[C@H](N)OC(C)=O	49.7
COCNC(=O)[C@H](N)c1ccco1	50.0
C=COC(=O)[C@H]1C[C@H](/C=N/O)CN1	84.5
O=C1C[C@H]([N+](=O)[O-])CCN1C1CC1	103.5

C12H15OP (±0.6 kcal/mol):

isomer	enthalpy above the lowest of these (kcal/mol)
CC(=O)c1cccc(/C=C/P(C)C)c1	0.0
CP(C)CC(=O)/C=C/c1ccccc1	1.1

C12H13N (±0.6 kcal/mol):

isomer	enthalpy above the lowest of these (kcal/mol)
CC#C[C@H]1N[C@@H]1c1ccc(C)cc1	0.0
CC#C[C@H]1N[C@@H]1Cc1ccccc1	2.5
C#CC[C@H]1N[C@@H]1c1ccc(C)cc1	2.8
C#CC[C@H]1N[C@@H]1Cc1ccccc1	5.6
CC#C[C@H]1CN1c1ccc(C)cc1	5.9
C#CC[C@H]1CN1c1ccc(C)cc1	7.7
C#CC[N@]1C[C@H]1c1ccc(C)cc1	10.6
CC#CN1C[C@H]1Cc1ccccc1	12.3